# Geometry and vibrations (computed, isolated molecules, Å, at the energy minimum)

## C[Si](C)(CS(N)(=O)=O)[C@H](O)c1nc[nH]n1, C6H14N4O3SSi

Frequencies (harmonic, cm-1): 22, 66, 88, 102, 128, 142, 151, 154, 157, 169, 190, 198, 210, 241, 277, 322, 333, 360, 426, 434, 475, 501, 536, 556, 595, 629, 656, 677, 685, 704, 720, 749, 779, 792, 804, 823, 829, 868, 871, 886, 935, 997, 1007, 1069, 1103, 1114, 1140, 1166, 1172, 1199, 1210, 1276, 1291, 1294, 1296, 1367, 1393, 1420, 1447, 1456, 1462, 1467, 1474, 1487, 1494, 1558, 1605, 3029, 3032, 3045, 3048, 3114, 3114, 3115, 3118, 3130, 3273, 3311, 3600, 3678, 3694
Zero-point energy: 6.107 eV
Entropy at 298.15 K (vibrations below 60 cm^-1 counted as 60): 542.8 J/(mol K)
Rotational constants (GHz): 0.641, 0.430, 0.337

29
C[Si](C)(CS(N)(=O)=O)[C@H](O)c1nc[nH]n1
S 1.84 -0.75 1.64
N -1.87 -2.28 -2.16
N -1.99 -0.96 -1.91
N -1.13 -2.04 -0.13
C -1.36 -2.91 -1.09
H -0.07 -1.90 1.50
O -1.82 0.45 1.37
H -2.16 -2.66 -3.04
H -0.56 3.49 -0.96
C -1.39 0.47 0.01
H -1.18 -3.97 -1.05
Si 0.31 1.31 -0.20
H 2.00 1.39 -2.00
C 0.02 3.14 -0.10
H 0.56 -1.79 3.09
H -2.08 1.14 -0.51
H 0.95 3.70 -0.08
H 1.08 1.38 2.19
H 2.43 1.39 1.05
H 0.40 0.96 -2.63
H -1.17 -0.06 1.87
C 1.10 0.81 -1.81
C -1.52 -0.85 -0.67
C 1.46 0.93 1.27
N 0.41 -1.33 2.20
H -0.55 3.39 0.80
O 2.16 -1.40 0.40
O 2.76 -0.78 2.73
H 1.38 -0.25 -1.78

## O=C1[C@H](c2ccc([N+](=O)[O-])cc2)CC[C@H]1[C@H]1CO1, C13H13NO4

Frequencies (harmonic, cm-1): 25, 30, 50, 62, 82, 101, 143, 180, 197, 236, 262, 293, 329, 368, 399, 418, 460, 487, 525, 545, 561, 586, 640, 670, 692, 726, 741, 774, 802, 847, 851, 868, 881, 888, 923, 933, 971, 983, 995, 995, 1010, 1036, 1063, 1100, 1116, 1134, 1140, 1157, 1168, 1172, 1188, 1191, 1206, 1231, 1271, 1283, 1292, 1313, 1324, 1330, 1349, 1372, 1382, 1387, 1436, 1442, 1502, 1513, 1536, 1538, 1583, 1650, 1654, 1803, 2994, 3033, 3043, 3058, 3113, 3115, 3122, 3153, 3205, 3207, 3210, 3235, 3236
Zero-point energy: 6.640 eV
Entropy at 298.15 K (vibrations below 60 cm^-1 counted as 60): 524.9 J/(mol K)
Rotational constants (GHz): 1.492, 0.168, 0.157

31
O=C1[C@H](c2ccc([N+](=O)[O-])cc2)CC[C@H]1[C@H]1CO1
H 1.23 -1.58 -1.54
C 1.33 -0.44 4.64
C 0.48 -0.81 -3.39
H -0.87 -0.69 2.96
H -1.42 1.42 0.83
H 0.96 1.64 2.31
C -0.40 -0.21 -1.21
O 2.09 0.04 0.37
C 1.71 -0.09 3.28
H 0.32 -0.23 4.99
H -2.03 1.18 -1.23
H -2.34 -0.06 1.09
H 2.09 -0.52 5.41
C -0.33 -0.36 0.28
O 0.31 -0.50 -6.07
C -0.74 0.31 2.55
H -0.39 -1.43 0.53
C -1.35 0.38 1.14
N -0.49 0.17 -5.43
C 0.75 0.57 2.32
H -1.19 1.03 3.23
C 1.01 0.08 0.90
H 1.17 -1.36 -4.02
H 2.75 0.08 3.06
H -2.07 1.40 -3.70
C -0.46 0.03 -3.97
C 0.50 -0.93 -2.01
C -1.36 0.76 -3.21
C -1.32 0.63 -1.83
O 1.40 -1.44 3.62
O -1.32 0.93 -5.91

## O=C1[C@@H]([C@H]2CO2)CC[C@H]1c1ccc([N+](=O)[O-])cc1, C13H13NO4

Frequencies (harmonic, cm-1): 27, 47, 57, 61, 91, 109, 146, 179, 195, 232, 273, 300, 320, 398, 409, 418, 448, 486, 514, 533, 572, 617, 641, 669, 695, 711, 762, 774, 823, 850, 852, 866, 874, 892, 915, 929, 963, 978, 984, 1010, 1036, 1049, 1060, 1099, 1107, 1121, 1134, 1147, 1164, 1176, 1186, 1199, 1204, 1218, 1268, 1285, 1298, 1307, 1331, 1345, 1349, 1354, 1372, 1386, 1428, 1452, 1497, 1508, 1531, 1538, 1583, 1651, 1655, 1797, 3011, 3050, 3070, 3077, 3106, 3123, 3126, 3129, 3185, 3189, 3230, 3234, 3234
Zero-point energy: 6.647 eV
Entropy at 298.15 K (vibrations below 60 cm^-1 counted as 60): 522.3 J/(mol K)
Rotational constants (GHz): 0.997, 0.216, 0.198

31
O=C1[C@@H]([C@H]2CO2)CC[C@H]1c1ccc([N+](=O)[O-])cc1
C -1.93 -0.55 0.60
H -1.80 0.07 -1.45
C -0.38 2.20 -1.24
H 0.34 4.19 -1.68
C 1.66 2.12 0.66
N 2.34 4.40 0.03
C -0.38 -1.41 -1.02
C 1.34 -3.18 0.62
H -1.16 2.22 -1.98
C -0.12 -3.17 0.73
H 0.97 0.14 1.09
H -1.30 -0.51 1.49
H -3.12 -2.03 -0.43
H -2.79 0.09 0.76
H 1.80 -2.76 -0.26
C -1.11 -0.13 -0.62
O 3.22 4.32 0.88
O 0.67 -2.22 1.46
H -0.58 -3.92 1.36
O 2.15 5.37 -0.68
C -2.31 -2.01 0.29
H 2.46 2.11 1.38
H 1.89 -3.93 1.16
H -2.64 -2.55 1.18
C 0.45 3.30 -1.09
C -0.21 1.06 -0.45
C -1.04 -2.61 -0.33
H -1.24 -3.39 -1.06
C 0.82 1.03 0.49
C 1.46 3.24 -0.13
O 0.56 -1.48 -1.78

## O=C1[C@@H]([C@@H]2CO2)CC[C@H]1c1ccc([N+](=O)[O-])cc1, C13H13NO4

Frequencies (harmonic, cm-1): 14, 30, 52, 63, 75, 105, 147, 181, 196, 226, 268, 296, 319, 362, 413, 418, 468, 499, 510, 536, 585, 605, 641, 672, 700, 710, 755, 768, 824, 840, 851, 859, 871, 891, 911, 934, 954, 983, 996, 1001, 1021, 1035, 1075, 1103, 1109, 1124, 1133, 1143, 1164, 1168, 1191, 1202, 1210, 1214, 1260, 1279, 1298, 1302, 1332, 1345, 1348, 1358, 1372, 1386, 1433, 1450, 1494, 1508, 1537, 1538, 1584, 1651, 1655, 1799, 3019, 3057, 3071, 3073, 3118, 3122, 3129, 3140, 3175, 3187, 3213, 3235, 3235
Zero-point energy: 6.641 eV
Entropy at 298.15 K (vibrations below 60 cm^-1 counted as 60): 524.9 J/(mol K)
Rotational constants (GHz): 1.038, 0.200, 0.186

31
O=C1[C@@H]([C@@H]2CO2)CC[C@H]1c1ccc([N+](=O)[O-])cc1
C -0.90 1.75 2.13
C -0.62 -0.89 -0.58
C 3.72 -0.18 -1.96
H -0.31 2.52 2.59
H 4.50 0.51 -2.24
C 2.33 0.23 -2.11
C -2.20 1.53 2.55
H 1.07 -0.90 -3.38
H -3.11 -0.97 0.49
H -4.02 0.43 2.34
O -3.88 2.13 4.01
H -1.41 -1.52 -1.00
H 0.78 -2.85 -2.06
H 2.32 -2.38 -1.35
H 3.98 -1.23 -1.99
C 1.29 -2.05 -1.51
C 1.19 -0.75 -2.31
H 1.24 -1.21 0.47
C -2.49 -0.21 0.95
C -3.02 0.56 1.98
C -0.08 -0.08 -1.77
N -2.74 2.36 3.64
H 0.26 -2.68 0.32
O -0.55 0.94 -2.20
H 2.12 1.22 -2.49
O 2.95 0.22 -0.82
C -1.19 -0.03 0.51
C 0.57 -1.77 -0.19
H 0.62 1.11 0.76
O -2.01 3.22 4.10
C -0.40 0.96 1.10

## C/C(=N/c1ccnc(C)c1)[C@H]1NCS[C@H]2SCN[C@H]21, C13H18N4S2

Frequencies (harmonic, cm-1): 24, 35, 46, 66, 82, 90, 125, 131, 161, 172, 203, 218, 241, 256, 278, 314, 330, 334, 391, 418, 455, 466, 505, 511, 551, 558, 600, 651, 660, 663, 687, 722, 750, 758, 771, 788, 832, 851, 876, 888, 894, 901, 941, 973, 981, 984, 1004, 1005, 1019, 1040, 1058, 1064, 1075, 1093, 1119, 1132, 1157, 1183, 1189, 1200, 1244, 1255, 1258, 1284, 1288, 1304, 1312, 1316, 1322, 1356, 1364, 1397, 1410, 1412, 1435, 1471, 1474, 1482, 1485, 1491, 1497, 1498, 1508, 1515, 1599, 1640, 1717, 2968, 2973, 3050, 3052, 3054, 3081, 3082, 3114, 3123, 3123, 3139, 3152, 3162, 3168, 3188, 3200, 3485, 3508
Zero-point energy: 8.271 eV
Entropy at 298.15 K (vibrations below 60 cm^-1 counted as 60): 575.9 J/(mol K)
Rotational constants (GHz): 0.451, 0.230, 0.199

37
C/C(=N/c1ccnc(C)c1)[C@H]1NCS[C@H]2SCN[C@H]21
C 2.34 0.09 -2.22
C 1.45 -1.88 1.78
H -3.14 -2.75 2.32
C -2.54 -3.27 1.58
H -2.56 -4.33 1.83
C 1.58 -0.25 -0.98
H -2.18 2.30 -3.21
H -1.06 0.11 -0.53
S -0.46 3.73 0.09
C -0.49 -2.33 0.46
H 2.47 -1.55 1.88
N -0.53 -2.76 2.82
C 0.82 -1.86 0.54
C 0.90 0.88 -0.21
C -2.04 1.62 -2.38
H -2.99 -3.14 0.60
C 1.16 3.12 0.61
H -0.14 2.28 -2.23
H 1.19 -2.35 3.85
H -1.00 -2.37 -0.49
N -0.64 1.40 -2.10
S -2.86 2.32 -0.84
C -1.32 2.13 0.09
H 1.82 3.99 0.60
N 1.51 -1.47 -0.62
N 1.65 2.13 -0.33
C -0.54 1.06 -0.69
C 0.73 -2.33 2.87
H 1.08 2.74 1.63
H 0.83 0.56 0.84
H -2.54 0.67 -2.59
H 2.72 -0.83 -2.66
H -1.55 1.81 1.11
H 3.16 0.76 -2.01
C -1.13 -2.77 1.62
H 1.68 0.59 -2.93
H 2.63 1.95 -0.13

## C/C(=N/c1ccnc(C)c1)[C@H]1NCS[C@@H]2SCN[C@H]21, C13H18N4S2

Frequencies (harmonic, cm-1): 20, 37, 54, 64, 82, 90, 102, 142, 192, 199, 214, 222, 251, 272, 287, 324, 326, 356, 375, 402, 416, 451, 490, 498, 532, 552, 572, 620, 659, 669, 678, 712, 720, 748, 762, 790, 813, 837, 851, 880, 882, 918, 938, 956, 979, 981, 1001, 1012, 1023, 1047, 1055, 1064, 1068, 1122, 1128, 1152, 1171, 1187, 1195, 1213, 1239, 1249, 1258, 1287, 1297, 1302, 1313, 1321, 1335, 1356, 1377, 1401, 1411, 1413, 1439, 1470, 1483, 1485, 1489, 1496, 1497, 1506, 1514, 1518, 1599, 1643, 1710, 3026, 3046, 3049, 3067, 3082, 3085, 3096, 3119, 3122, 3138, 3140, 3153, 3157, 3167, 3198, 3203, 3487, 3547
Zero-point energy: 8.285 eV
Entropy at 298.15 K (vibrations below 60 cm^-1 counted as 60): 575.1 J/(mol K)
Rotational constants (GHz): 0.538, 0.207, 0.173

37
C/C(=N/c1ccnc(C)c1)[C@H]1NCS[C@@H]2SCN[C@H]21
C -2.28 -2.99 -0.06
H 3.44 -0.03 -3.21
H 0.99 -2.20 2.71
H -2.23 2.69 1.58
C -2.84 -0.63 0.91
H 2.29 4.11 -0.02
S -3.76 -1.91 0.03
N -1.11 -2.44 -0.71
N 3.07 1.72 -2.19
H 3.67 4.10 -1.13
H -2.15 0.13 -0.93
C 0.43 -1.30 0.87
H -2.04 -3.28 0.96
H -2.59 -3.88 -0.60
H -0.02 -0.75 -1.10
C 2.64 3.76 -0.98
H 0.03 -3.25 1.64
N 1.54 -0.68 0.89
C -1.69 -0.12 0.03
H -1.29 -2.39 -1.70
H 1.67 1.98 0.86
N -1.22 1.13 0.61
H 2.52 -1.53 -1.46
C -0.59 -1.15 -0.26
C 2.59 2.26 -1.07
C 0.15 -2.23 2.02
H -2.46 -1.07 1.84
C 2.00 0.12 -0.16
H -0.77 0.94 1.50
H 2.03 4.20 -1.77
H -0.76 -1.97 2.56
C 2.05 1.50 -0.04
C 2.51 -0.45 -1.32
H -2.67 2.43 -0.12
C -2.39 1.95 0.81
C 3.03 0.39 -2.30
S -3.81 0.84 1.31